Calculated bond lengths and angles of C/N=C(\CS)CCl (gas phase, atoms numbered as in the SMILES, hydrogens last)

bond: length (Å)
C1-N2: 1.450
N2=C3: 1.272
C3-C4: 1.506
C4-S5: 1.819
C3-C6: 1.500
C6-Cl7: 1.792

angle: value (degrees)
C1-N2-C3: 120.7
N2-C3-C4: 127.1
N2-C3-C6: 116.6
C4-C3-C6: 116.2
C3-C4-S5: 111.0
C3-C6-Cl7: 110.5